# Bond lengths and angles, computed (gas phase, atoms numbered as in the SMILES, hydrogens last)

## C#CC(C)(C#C)[C@@H]1CC[C@@H]2CCN[C@@](NO)(S(=O)(=O)CC)[C@@H]2S1

bond,length (Å)
C1#C2,1.205
C2-C3,1.473
C3-C4,1.539
C3-C5,1.473
C5#C6,1.205
C3-C7,1.557
C7-C8,1.522
C8-C9,1.525
C9-C10,1.528
C10-C11,1.526
C11-C12,1.524
C12-N13,1.467
N13-C14,1.441
C14-N15,1.450
N15-O16,1.427
C14-S17,1.879
S17=O18,1.440
S17=O19,1.438
S17-C20,1.788
C20-C21,1.519
C14-C22,1.534
C22-S23,1.831
S23-C7,1.821
C22-C10,1.533

angle,value (degrees)
C1-C2-C3,179.1
C2-C3-C4,109.3
C2-C3-C5,108.3
C2-C3-C7,109.4
C4-C3-C5,109.2
C4-C3-C7,112.5
C5-C3-C7,108.0
C3-C5-C6,179.0
C3-C7-C8,113.8
C3-C7-S23,109.1
C8-C7-S23,110.9
C7-C8-C9,111.3
C8-C9-C10,114.7
C9-C10-C11,113.5

## C#CC(C)(C#C)[C@@H]1CC[C@@H]2CCN[C@@](NO)(S(=O)(=O)CC)[C@H]2S1

bond,length (Å)
C1#C2,1.205
C2-C3,1.472
C3-C4,1.542
C3-C5,1.472
C5#C6,1.205
C3-C7,1.565
C7-C8,1.527
C8-C9,1.521
C9-C10,1.524
C10-C11,1.528
C11-C12,1.515
C12-N13,1.469
N13-C14,1.433
C14-N15,1.458
N15-O16,1.429
C14-S17,1.877
S17=O18,1.446
S17=O19,1.439
S17-C20,1.785
C20-C21,1.516
C14-C22,1.528
C22-S23,1.824
S23-C7,1.817
C22-C10,1.525

angle,value (degrees)
C1-C2-C3,176.0
C2-C3-C4,108.0
C2-C3-C5,109.3
C2-C3-C7,113.1
C4-C3-C5,108.1
C4-C3-C7,108.9
C5-C3-C7,109.4
C3-C5-C6,178.0
C3-C7-C8,116.6
C3-C7-S23,112.5
C8-C7-S23,111.8
C7-C8-C9,115.1
C8-C9-C10,113.2
C9-C10-C11,110.1

## C#CC(C)(C#C)[C@@H]1CC[C@H]2CCN[C@@](NO)(S(=O)(=O)CC)[C@H]2S1

bond,length (Å)
C1#C2,1.205
C2-C3,1.472
C3-C4,1.539
C3-C5,1.470
C5#C6,1.205
C3-C7,1.555
C7-C8,1.530
C8-C9,1.526
C9-C10,1.540
C10-C11,1.527
C11-C12,1.517
C12-N13,1.473
N13-C14,1.429
C14-N15,1.473
N15-O16,1.418
C14-S17,1.858
S17=O18,1.452
S17=O19,1.440
S17-C20,1.777
C20-C21,1.518
C14-C22,1.530
C22-S23,1.818
S23-C7,1.830
C22-C10,1.537

angle,value (degrees)
C1-C2-C3,177.4
C2-C3-C4,108.7
C2-C3-C5,109.4
C2-C3-C7,108.2
C4-C3-C5,110.0
C4-C3-C7,110.4
C5-C3-C7,110.1
C3-C5-C6,178.7
C3-C7-C8,113.6
C3-C7-S23,111.5
C8-C7-S23,111.9
C7-C8-C9,111.6
C8-C9-C10,113.6
C9-C10-C11,110.6

## C#C[C@@](C)(C#N)c1n[nH]c(S(N)(=O)=O)n1

bond,length (Å)
C1#C2,1.203
C2-C3,1.470
C3-C4,1.537
C3-C5,1.479
C5#N6,1.156
C3-C7,1.511
C7:N8,1.323
N8:N9,1.346
N9:C10,1.340
C10-S11,1.766
S11-N12,1.613
S11=O13,1.417
S11=O14,1.424
C10:N15,1.314
N15:C7,1.359

angle,value (degrees)
C1-C2-C3,178.3
C2-C3-C4,110.3
C2-C3-C5,109.3
C2-C3-C7,109.4
C4-C3-C5,108.9
C4-C3-C7,111.1
C5-C3-C7,107.8
C3-C5-N6,177.6
C3-C7-N8,122.3
C3-C7-N15,122.5
N8-C7-N15,115.1
C7-N8-N9,102.1
N8-N9-C10,109.8
N9-C10-S11,122.3

## C#C[C@@](C)(C(=O)NC)[C@@H]1NC[C@](Br)(NO)[C@@]1(Cl)C#CC(F)F

bond,length (Å)
C1#C2,1.206
C2-C3,1.465
C3-C4,1.542
C3-C5,1.536
C5=O6,1.222
C5-N7,1.344
N7-C8,1.447
C3-C9,1.550
C9-N10,1.470
N10-C11,1.455
C11-C12,1.521
C12-Br13,2.056
C12-N14,1.395
N14-O15,1.404
C12-C16,1.548
C16-Cl17,1.806
C16-C18,1.452
C18#C19,1.203
C19-C20,1.460
C20-F21,1.356
C20-F22,1.356
C16-C9,1.574

angle,value (degrees)
C1-C2-C3,175.6
C2-C3-C4,107.7
C2-C3-C5,113.7
C2-C3-C9,112.6
C4-C3-C5,106.3
C4-C3-C9,106.5
C5-C3-C9,109.6
C3-C5-O6,119.5
C3-C5-N7,116.9
O6-C5-N7,123.5
C5-N7-C8,120.5
C3-C9-N10,110.1
C3-C9-C16,118.2
N10-C9-C16,106.7